**Computed reaction thermochemistry (gas phase, 298.15 K, ±3 kJ/mol)**

reaction	reaction enthalpy (kJ/mol)	Gibbs energy of reaction (kJ/mol)
C#CC1CCC=CC1C(C)(C)C + BrBr = C#CC1CCC(Br)C(Br)C1C(C)(C)C	-118.5	-66.8
C#CC1CCC=CC1C(C)(C)C + ClCl = C#CC1CCC=CC1(Cl)C(C)(C)C + Cl	-123.8	-120.8
C#CC1CCC=CC1C(C)(C)C + C = C#CC1CCC=CC1C(C)C + CC	8.5	0.2
C#CC1CCC=CC1C(C)(C)C + Cl = C#CC1CCC(Cl)CC1C(C)(C)C	-71.6	-24.6
O=[N+]([O-])NC1CCCC(C2CC2)C1 + ClCl = O=[N+]([O-])NC1(Cl)CCCC(C2CC2)C1 + Cl	-117.5	-112.4
O=[N+]([O-])NC1CCCC(C2CC2)C1 + [H][H] = CCCC1CCCC(N[N+](=O)[O-])C1	-145.5	-113.1
O=[N+]([O-])NC1CCCC(C2CC2)C1 + [H][H] = CC(C)C1CCCC(N[N+](=O)[O-])C1	-148.7	-114.6
O=[N+]([O-])NC1CCCC(C2CC2)C1 + ClCl = O=[N+]([O-])NC1CC(Cl)CC(C2CC2)C1 + Cl	-129.5	-127.3